**Isomers, computed (isolated molecules, 298.15 K)**

C6H6FNO2S (±2 kJ/mol)

isomer	enthalpy above the lowest of these (kJ/mol)
CS(=O)(=O)c1cccnc1F	23
NS(=O)(=O)c1ccccc1F	0

C8H7BrN2O2 (±1 kJ/mol)

isomer	enthalpy above the lowest of these (kJ/mol)
O=C(Cc1ccncc1)O/N=C\Br	0
O=C(Cc1ccncc1)O/N=C/Br	10

C16H18FNOS (±1.3 kJ/mol)

isomer	enthalpy above the lowest of these (kJ/mol)
Fc1cc2cc(OC[C@H]3CCC[C@@H](S)C3)ccc2cn1	0
Fc1cc2cc(OC[C@H]3CCC[C@H](S)C3)ccc2cn1	4

C8H18N4O2 (±1 kJ/mol)

isomer	enthalpy above the lowest of these (kJ/mol)
C[C@H]1CC[C@H]([C@@H](NN)NO)[C@H]1/C=N/O	0
C[C@H]1CC[C@H]([C@H](NN)NO)[C@@H]1/C=N\O	18
C[C@H]1CC[C@H]([C@H](NN)NO)[C@@H]1/C=N/O	14
C[C@H]1CC[C@H]([C@H](NN)NO)[C@H]1/C=N/O	9

C12H15F2N3O3 (±1.3 kJ/mol)

isomer	enthalpy above the lowest of these (kJ/mol)
COC(=O)[C@H]1CCN(C(F)F)[C@@H](Oc2ccncn2)C1	9
COC(=O)[C@H]1CCN(C(F)F)[C@H](Oc2ccncn2)C1	0

C6H9NO3S (±2 kJ/mol)

isomer	enthalpy above the lowest of these (kJ/mol)
CC(=O)N/C(O)=C\C(=O)CS	0
CS(=O)(=O)CC(=O)CCC#N	116
COC(=O)/C=N/C(=O)CSC	120
CSC/C=C/C(=O)C[N+](=O)[O-]	394
C[S@](=O)/C=N\C(=O)C[C@@H]1CO1	316
C=CCC(=O)/N=C\S(C)(=O)=O	224

C8H16ClN3O3 (±1 kJ/mol)

isomer	enthalpy above the lowest of these (kJ/mol)
N[C@H](/C=N\O)CO[C@H]1CCO[C@@H](N)[C@@H]1Cl	5
N[C@H](/C=N/O)CO[C@H]1CCO[C@@H](N)[C@@H]1Cl	2
N[C@H](/C=N\O)CO[C@H]1CCO[C@@H](N)[C@H]1Cl	0
N[C@H](/C=N\O)CO[C@@H]1CCO[C@@H](N)[C@@H]1Cl	9

C10H11NO2Si (±3 kJ/mol)

isomer	enthalpy above the lowest of these (kJ/mol)
O=[N+]([O-])c1ccc([C@H]2C=C([SiH3])C2)cc1	439
N#Cc1ccc(C[C@H]([SiH3])C(=O)O)cc1	0
O=[N+]([O-])c1ccc(/C=C/C=C/[SiH3])cc1	382